# Conformers of N[C@@H]1CCC[C@]1(Cc1ccccc1S(N)(=O)=O)/N=N/c1nnno1 (calculated, gas phase, atoms numbered as in the SMILES, hydrogens last, from a machine-learned potential, ±0.4 kJ/mol)

| conformer | shape | ΔE (kJ/mol) |
| --- | --- | --- |
| 1 | H25-N1-C2-C3 28°; C5-C6-C7-C8 -88°; C6-C7-C8-C9 70°; C12-C13-S14-N15 -117°; C13-S14-N15-H40 -72°; hydrogen bond N15-H···N1 2.13 Å | 0.00 |
| 2 | H25-N1-C2-C3 -59°; C5-C6-C7-C8 58°; C6-C7-C8-C9 78°; C12-C13-S14-N15 112°; C13-S14-N15-H40 142° | 13.84 |
| 3 | H25-N1-C2-C3 -63°; C5-C6-C7-C8 -64°; C6-C7-C8-C9 75°; C12-C13-S14-N15 123°; C13-S14-N15-H40 -108° | 14.60 |
| 4 | H25-N1-C2-C3 -168°; C5-C6-C7-C8 -26°; C6-C7-C8-C9 98°; C12-C13-S14-N15 -92°; C13-S14-N15-H40 -95°; hydrogen bond N15-H···N18 2.18 Å | 15.50 |
| 5 | H25-N1-C2-C3 179°; C5-C6-C7-C8 169°; C6-C7-C8-C9 29°; C12-C13-S14-N15 -115°; C13-S14-N15-H40 -143° | 22.11 |